Calculated bond lengths and angles (isolated molecules, atoms numbered as in the SMILES, hydrogens last)

C[C@@H](Cl)O[C@@H]1C[C@]2(N(N)B(O)O)C[C@@H]2S[C@H]1C(=O)Oc1ncsn1

{"bond": "C1-C2", "length_angstrom": 1.509}
{"bond": "C2-Cl3", "length_angstrom": 1.835}
{"bond": "C2-O4", "length_angstrom": 1.380}
{"bond": "O4-C5", "length_angstrom": 1.433}
{"bond": "C5-C6", "length_angstrom": 1.523}
{"bond": "C6-C7", "length_angstrom": 1.516}
{"bond": "C7-N8", "length_angstrom": 1.433}
{"bond": "N8-N9", "length_angstrom": 1.426}
{"bond": "N8-B10", "length_angstrom": 1.416}
{"bond": "B10-O11", "length_angstrom": 1.377}
{"bond": "B10-O12", "length_angstrom": 1.375}
{"bond": "C7-C13", "length_angstrom": 1.493}
{"bond": "C13-C14", "length_angstrom": 1.510}
{"bond": "C14-S15", "length_angstrom": 1.773}
{"bond": "S15-C16", "length_angstrom": 1.827}
{"bond": "C16-C17", "length_angstrom": 1.504}
{"bond": "C17=O18", "length_angstrom": 1.196}
{"bond": "C17-O19", "length_angstrom": 1.374}
{"bond": "O19-C20", "length_angstrom": 1.360}
{"bond": "C20:N21", "length_angstrom": 1.360}
{"bond": "N21:C22", "length_angstrom": 1.307}
{"bond": "C22:S23", "length_angstrom": 1.705}
{"bond": "S23:N24", "length_angstrom": 1.643}
{"bond": "C16-C5", "length_angstrom": 1.538}
{"bond": "N24:C20", "length_angstrom": 1.306}
{"bond": "C14-C7", "length_angstrom": 1.514}

{"angle": "C1-C2-Cl3", "value_degrees": 108.3}
{"angle": "C1-C2-O4", "value_degrees": 115.4}
{"angle": "Cl3-C2-O4", "value_degrees": 111.1}
{"angle": "C2-O4-C5", "value_degrees": 116.5}
{"angle": "O4-C5-C6", "value_degrees": 109.5}
{"angle": "O4-C5-C16", "value_degrees": 107.1}
{"angle": "C6-C5-C16", "value_degrees": 112.6}
{"angle": "C5-C6-C7", "value_degrees": 108.8}
{"angle": "C6-C7-N8", "value_degrees": 116.2}
{"angle": "C6-C7-C13", "value_degrees": 121.3}
{"angle": "C6-C7-C14", "value_degrees": 115.1}
{"angle": "N8-C7-C13", "value_degrees": 116.1}
{"angle": "N8-C7-C14", "value_degrees": 115.9}
{"angle": "C13-C7-C14", "value_degrees": 60.3}

C[C@@H](Cl)O[C@H]1C[C@@]2(N(N)B(O)O)C[C@H]2S[C@H]1C(=O)Oc1ncsn1

{"bond": "C1-C2", "length_angstrom": 1.502}
{"bond": "C2-Cl3", "length_angstrom": 1.823}
{"bond": "C2-O4", "length_angstrom": 1.382}
{"bond": "O4-C5", "length_angstrom": 1.425}
{"bond": "C5-C6", "length_angstrom": 1.518}
{"bond": "C6-C7", "length_angstrom": 1.522}
{"bond": "C7-N8", "length_angstrom": 1.430}
{"bond": "N8-N9", "length_angstrom": 1.417}
{"bond": "N8-B10", "length_angstrom": 1.428}
{"bond": "B10-O11", "length_angstrom": 1.369}
{"bond": "B10-O12", "length_angstrom": 1.365}
{"bond": "C7-C13", "length_angstrom": 1.503}
{"bond": "C13-C14", "length_angstrom": 1.500}
{"bond": "C14-S15", "length_angstrom": 1.783}
{"bond": "S15-C16", "length_angstrom": 1.807}
{"bond": "C16-C17", "length_angstrom": 1.511}
{"bond": "C17=O18", "length_angstrom": 1.193}
{"bond": "C17-O19", "length_angstrom": 1.375}
{"bond": "O19-C20", "length_angstrom": 1.365}
{"bond": "C20:N21", "length_angstrom": 1.357}
{"bond": "N21:C22", "length_angstrom": 1.307}
{"bond": "C22:S23", "length_angstrom": 1.705}
{"bond": "S23:N24", "length_angstrom": 1.644}
{"bond": "C16-C5", "length_angstrom": 1.535}
{"bond": "N24:C20", "length_angstrom": 1.306}
{"bond": "C14-C7", "length_angstrom": 1.514}

{"angle": "C1-C2-Cl3", "value_degrees": 109.9}
{"angle": "C1-C2-O4", "value_degrees": 108.4}
{"angle": "Cl3-C2-O4", "value_degrees": 110.3}
{"angle": "C2-O4-C5", "value_degrees": 116.8}
{"angle": "O4-C5-C6", "value_degrees": 104.8}
{"angle": "O4-C5-C16", "value_degrees": 109.7}
{"angle": "C6-C5-C16", "value_degrees": 114.0}
{"angle": "C5-C6-C7", "value_degrees": 115.1}
{"angle": "C6-C7-N8", "value_degrees": 115.4}
{"angle": "C6-C7-C13", "value_degrees": 119.0}
{"angle": "C6-C7-C14", "value_degrees": 119.3}
{"angle": "N8-C7-C13", "value_degrees": 117.3}
{"angle": "N8-C7-C14", "value_degrees": 114.8}
{"angle": "C13-C7-C14", "value_degrees": 59.6}

C[C@@H](Cl)Oc1nc(C[C@@H](O)OC(F)(F)F)cc(NC(=O)CCN)n1

{"bond": "C1-C2", "length_angstrom": 1.503}
{"bond": "C2-Cl3", "length_angstrom": 1.798}
{"bond": "C2-O4", "length_angstrom": 1.403}
{"bond": "O4-C5", "length_angstrom": 1.348}
{"bond": "C5:N6", "length_angstrom": 1.325}
{"bond": "N6:C7", "length_angstrom": 1.341}
{"bond": "C7-C8", "length_angstrom": 1.501}
{"bond": "C8-C9", "length_angstrom": 1.523}
{"bond": "C9-O10", "length_angstrom": 1.371}
{"bond": "C9-O11", "length_angstrom": 1.455}
{"bond": "O11-C12", "length_angstrom": 1.337}
{"bond": "C12-F13", "length_angstrom": 1.324}
{"bond": "C12-F14", "length_angstrom": 1.332}
{"bond": "C12-F15", "length_angstrom": 1.344}
{"bond": "C7:C16", "length_angstrom": 1.385}
{"bond": "C16:C17", "length_angstrom": 1.392}
{"bond": "C17-N18", "length_angstrom": 1.380}
{"bond": "N18-C19", "length_angstrom": 1.381}
{"bond": "C19=O20", "length_angstrom": 1.211}
{"bond": "C19-C21", "length_angstrom": 1.513}
{"bond": "C21-C22", "length_angstrom": 1.524}
{"bond": "C22-N23", "length_angstrom": 1.456}
{"bond": "C17:N24", "length_angstrom": 1.339}
{"bond": "N24:C5", "length_angstrom": 1.319}

{"angle": "C1-C2-Cl3", "value_degrees": 110.0}
{"angle": "C1-C2-O4", "value_degrees": 107.4}
{"angle": "Cl3-C2-O4", "value_degrees": 109.9}
{"angle": "C2-O4-C5", "value_degrees": 118.2}
{"angle": "O4-C5-N6", "value_degrees": 113.2}
{"angle": "O4-C5-N24", "value_degrees": 119.0}
{"angle": "N6-C5-N24", "value_degrees": 127.7}
{"angle": "C5-N6-C7", "value_degrees": 115.6}
{"angle": "N6-C7-C8", "value_degrees": 116.0}
{"angle": "N6-C7-C16", "value_degrees": 122.6}
{"angle": "C8-C7-C16", "value_degrees": 121.4}
{"angle": "C7-C8-C9", "value_degrees": 112.5}
{"angle": "C8-C9-O10", "value_degrees": 114.2}
{"angle": "C8-C9-O11", "value_degrees": 104.8}

C[C@@H](Cl)c1cc(Cl)c(S(C)(=O)=O)c(NO)c1

{"bond": "C1-C2", "length_angstrom": 1.517}
{"bond": "C2-Cl3", "length_angstrom": 1.800}
{"bond": "C2-C4", "length_angstrom": 1.503}
{"bond": "C4:C5", "length_angstrom": 1.393}
{"bond": "C5:C6", "length_angstrom": 1.380}
{"bond": "C6-Cl7", "length_angstrom": 1.730}
{"bond": "C6:C8", "length_angstrom": 1.409}
{"bond": "C8-S9", "length_angstrom": 1.779}
{"bond": "S9-C10", "length_angstrom": 1.762}
{"bond": "S9=O11", "length_angstrom": 1.427}
{"bond": "S9=O12", "length_angstrom": 1.439}
{"bond": "C8:C13", "length_angstrom": 1.415}
{"bond": "C13-N14", "length_angstrom": 1.392}
{"bond": "N14-O15", "length_angstrom": 1.414}
{"bond": "C13:C16", "length_angstrom": 1.402}
{"bond": "C16:C4", "length_angstrom": 1.381}

{"angle": "C1-C2-Cl3", "value_degrees": 109.2}
{"angle": "C1-C2-C4", "value_degrees": 112.6}
{"angle": "Cl3-C2-C4", "value_degrees": 110.0}
{"angle": "C2-C4-C5", "value_degrees": 120.6}
{"angle": "C2-C4-C16", "value_degrees": 119.3}
{"angle": "C5-C4-C16", "value_degrees": 120.1}
{"angle": "C4-C5-C6", "value_degrees": 119.3}
{"angle": "C5-C6-Cl7", "value_degrees": 115.9}
{"angle": "C5-C6-C8", "value_degrees": 122.1}
{"angle": "Cl7-C6-C8", "value_degrees": 122.1}
{"angle": "C6-C8-S9", "value_degrees": 119.9}
{"angle": "C6-C8-C13", "value_degrees": 118.1}
{"angle": "S9-C8-C13", "value_degrees": 122.0}
{"angle": "C8-S9-C10", "value_degrees": 104.1}

C[C@@H](Cl)c1ccc2c(c1)[C@@H](C(C)(C)C)C[C@H]2F

{"bond": "C1-C2", "length_angstrom": 1.516}
{"bond": "C2-Cl3", "length_angstrom": 1.808}
{"bond": "C2-C4", "length_angstrom": 1.503}
{"bond": "C4:C5", "length_angstrom": 1.395}
{"bond": "C5:C6", "length_angstrom": 1.391}
{"bond": "C6:C7", "length_angstrom": 1.387}
{"bond": "C7:C8", "length_angstrom": 1.394}
{"bond": "C8:C9", "length_angstrom": 1.390}
{"bond": "C8-C10", "length_angstrom": 1.514}
{"bond": "C10-C11", "length_angstrom": 1.552}
{"bond": "C11-C12", "length_angstrom": 1.527}
{"bond": "C11-C13", "length_angstrom": 1.529}
{"bond": "C11-C14", "length_angstrom": 1.529}
{"bond": "C10-C15", "length_angstrom": 1.550}
{"bond": "C15-C16", "length_angstrom": 1.529}
{"bond": "C16-F17", "length_angstrom": 1.401}
{"bond": "C9:C4", "length_angstrom": 1.395}
{"bond": "C16-C7", "length_angstrom": 1.496}

{"angle": "C1-C2-Cl3", "value_degrees": 108.8}
{"angle": "C1-C2-C4", "value_degrees": 113.8}
{"angle": "Cl3-C2-C4", "value_degrees": 109.7}
{"angle": "C2-C4-C5", "value_degrees": 119.5}
{"angle": "C2-C4-C9", "value_degrees": 120.5}
{"angle": "C5-C4-C9", "value_degrees": 120.0}
{"angle": "C4-C5-C6", "value_degrees": 120.6}
{"angle": "C5-C6-C7", "value_degrees": 118.7}
{"angle": "C6-C7-C8", "value_degrees": 121.4}
{"angle": "C6-C7-C16", "value_degrees": 127.7}
{"angle": "C8-C7-C16", "value_degrees": 110.8}
{"angle": "C7-C8-C9", "value_degrees": 119.6}
{"angle": "C7-C8-C10", "value_degrees": 111.7}
{"angle": "C9-C8-C10", "value_degrees": 128.7}

C[C@@H](Cl)c1ccc2c(c1)[C@H](C(C)(C)C)C[C@@H]2F

{"bond": "C1-C2", "length_angstrom": 1.516}
{"bond": "C2-Cl3", "length_angstrom": 1.807}
{"bond": "C2-C4", "length_angstrom": 1.503}
{"bond": "C4:C5", "length_angstrom": 1.395}
{"bond": "C5:C6", "length_angstrom": 1.391}
{"bond": "C6:C7", "length_angstrom": 1.387}
{"bond": "C7:C8", "length_angstrom": 1.394}
{"bond": "C8:C9", "length_angstrom": 1.389}
{"bond": "C8-C10", "length_angstrom": 1.514}
{"bond": "C10-C11", "length_angstrom": 1.552}
{"bond": "C11-C12", "length_angstrom": 1.530}
{"bond": "C11-C13", "length_angstrom": 1.526}
{"bond": "C11-C14", "length_angstrom": 1.529}
{"bond": "C10-C15", "length_angstrom": 1.550}
{"bond": "C15-C16", "length_angstrom": 1.528}
{"bond": "C16-F17", "length_angstrom": 1.401}
{"bond": "C9:C4", "length_angstrom": 1.395}
{"bond": "C16-C7", "length_angstrom": 1.496}

{"angle": "C1-C2-Cl3", "value_degrees": 108.8}
{"angle": "C1-C2-C4", "value_degrees": 113.4}
{"angle": "Cl3-C2-C4", "value_degrees": 109.8}
{"angle": "C2-C4-C5", "value_degrees": 119.5}
{"angle": "C2-C4-C9", "value_degrees": 120.4}
{"angle": "C5-C4-C9", "value_degrees": 120.1}
{"angle": "C4-C5-C6", "value_degrees": 120.6}
{"angle": "C5-C6-C7", "value_degrees": 118.7}
{"angle": "C6-C7-C8", "value_degrees": 121.4}
{"angle": "C6-C7-C16", "value_degrees": 127.7}
{"angle": "C8-C7-C16", "value_degrees": 110.9}
{"angle": "C7-C8-C9", "value_degrees": 119.5}
{"angle": "C7-C8-C10", "value_degrees": 111.7}
{"angle": "C9-C8-C10", "value_degrees": 128.8}